Calculated conformers (gas phase, atoms numbered as in the SMILES, hydrogens last, ±0.4 kJ/mol)

**CC[C@H]1[C@H](Cc2ccnnn2)C[C@H]2CN[C@H]2CC[C@H]1Br**

{"conformer": "1", "shape": "C1-C2-C3-C4 -59°; C3-C4-C5-C6 -179°; C4-C5-C6-C7 -73°", "relative_energy_kj_per_mol": 0.0}
{"conformer": "2", "shape": "C1-C2-C3-C4 152°; C3-C4-C5-C6 178°; C4-C5-C6-C7 114°", "relative_energy_kj_per_mol": 3.1}
{"conformer": "3", "shape": "C1-C2-C3-C4 -66°; C3-C4-C5-C6 95°; C4-C5-C6-C7 61°", "relative_energy_kj_per_mol": 3.6}
{"conformer": "4", "shape": "C1-C2-C3-C4 159°; C3-C4-C5-C6 -59°; C4-C5-C6-C7 -116°", "relative_energy_kj_per_mol": 5.4}
{"conformer": "5", "shape": "C1-C2-C3-C4 160°; C3-C4-C5-C6 102°; C4-C5-C6-C7 52°", "relative_energy_kj_per_mol": 10.6}

**CC[C@H]1[C@H](Cc2ccnnn2)C[C@H]2CN[C@H]2CC[C@@H]1Br**

{"conformer": "1", "shape": "C1-C2-C3-C4 100°; C3-C4-C5-C6 170°; C4-C5-C6-C7 -69°", "relative_energy_kj_per_mol": 0.0}
{"conformer": "2", "shape": "C1-C2-C3-C4 167°; C3-C4-C5-C6 -71°; C4-C5-C6-C7 -111°", "relative_energy_kj_per_mol": 0.4}
{"conformer": "3", "shape": "C1-C2-C3-C4 73°; C3-C4-C5-C6 55°; C4-C5-C6-C7 -118°", "relative_energy_kj_per_mol": 1.8}
{"conformer": "4", "shape": "C1-C2-C3-C4 69°; C3-C4-C5-C6 168°; C4-C5-C6-C7 -73°", "relative_energy_kj_per_mol": 5.1}
{"conformer": "5", "shape": "C1-C2-C3-C4 80°; C3-C4-C5-C6 52°; C4-C5-C6-C7 72°", "relative_energy_kj_per_mol": 6.8}

**O=C(O)[C@H]1CS[C@@H](F)S1**

{"conformer": "1", "shape": "O1-C2-O3-H10 -2°; O1-C2-C4-C5 -7°", "relative_energy_kj_per_mol": 0.0}
{"conformer": "2", "shape": "O1-C2-O3-H10 -2°; O1-C2-C4-C5 6°", "relative_energy_kj_per_mol": 3.1}
{"conformer": "3", "shape": "O1-C2-O3-H10 -1°; O1-C2-C4-C5 -142°", "relative_energy_kj_per_mol": 6.5}
{"conformer": "4", "shape": "O1-C2-O3-H10 -173°; O1-C2-C4-C5 43°", "relative_energy_kj_per_mol": 7.4}
{"conformer": "5", "shape": "O1-C2-O3-H10 1°; O1-C2-C4-C5 -148°", "relative_energy_kj_per_mol": 9.9}

14
O=C(O)[C@H]1CS[C@@H](F)S1 conformer 1, 0.0 kJ/mol
O 0.900 2.150 0.796
C 1.132 1.357 -0.075
O 1.866 1.643 -1.165
C 0.660 -0.078 -0.104
C -0.026 -0.476 1.187
S -0.968 -1.976 0.855
C -1.738 -1.266 -0.591
F -2.838 -0.499 -0.253
S -0.533 -0.264 -1.483
H 2.110 2.575 -1.100
H 1.508 -0.726 -0.319
H 0.700 -0.695 1.968
H -0.686 0.318 1.528
H -2.088 -2.063 -1.243

14
O=C(O)[C@H]1CS[C@@H](F)S1 conformer 2, 3.1 kJ/mol
O 1.774 -0.825 -0.911
C 1.250 -0.751 0.167
O 1.375 -1.684 1.122
C 0.423 0.432 0.642
C 0.204 1.455 -0.456
S -1.200 0.940 -1.489
C -1.901 -0.266 -0.354
F -1.667 -1.551 -0.819
S -1.206 -0.041 1.277
H 1.917 -2.390 0.746
H 0.952 0.876 1.487
H 1.080 1.521 -1.097
H -0.022 2.424 -0.018
H -2.979 -0.140 -0.297

14
O=C(O)[C@H]1CS[C@@H](F)S1 conformer 3, 6.5 kJ/mol
O -0.212 0.496 -2.665
C 0.502 0.189 -1.752
O 1.840 0.357 -1.769
C 0.059 -0.478 -0.469
C 0.792 0.014 0.768
S -0.091 -0.661 2.186
C -1.678 -0.108 1.574
F -1.933 1.199 1.956
S -1.727 -0.231 -0.225
H 2.055 0.742 -2.628
H 0.245 -1.548 -0.591
H 0.795 1.102 0.816
H 1.816 -0.350 0.794
H -2.463 -0.724 2.006

14
O=C(O)[C@H]1CS[C@@H](F)S1 conformer 4, 7.4 kJ/mol
O 0.089 2.017 -1.514
C -0.549 1.344 -0.756
O -1.434 1.875 0.089
C -0.432 -0.188 -0.792
C 1.011 -0.632 -0.944
S 1.796 -0.624 0.693
C 0.300 -0.733 1.689
F 0.115 0.442 2.396
S -1.113 -1.070 0.632
H -1.763 1.181 0.680
H -1.013 -0.514 -1.657
H 1.549 0.068 -1.580
H 1.058 -1.636 -1.357
H 0.385 -1.531 2.422